**Proton affinities, computed (isolated molecules, 298.15 K, machine-learned potential, ±0.4 kcal/mol)**

**O=C(C=CCCl)CF**

ion formed: atom; proton affinity (kcal/mol)
[OH+]=C(C=CCCl)CF: O; 198.0

**CN(C)CC(=O)O**

C[NH+](C)CC(=O)O: N; 225.0

**NC=C=CCN**

NC=C=CC[NH3+]: N; 223.8
NCC=C=C[NH3+]: N; 214.4

**OB(O)c1ncn[nH]1**

OB(O)c1[nH]nc[nH+]1: N; 213.3
OB(O)c1nc[nH+][nH]1: N; 205.1